# Conformers (calculated, gas phase, atoms numbered as in the SMILES, hydrogens last, machine-learned potential, ±0.1 kcal/mol)

## CO[C@@H]1CCCC[C@@H]1CO

| conformer | shape | ΔE (kcal/mol) |
| --- | --- | --- |
| 1 | C1-O2-C3-C4 -73°; C7-C8-C9-O10 -53°; C8-C9-O10-H26 -46°; O2 on C3 axial; C9 on C8 equatorial; hydrogen bond O10-H···O2 1.97 Å | 0.00 |
| 2 | C1-O2-C3-C4 -158°; C7-C8-C9-O10 169°; C8-C9-O10-H26 55°; O2 on C3 equatorial; C9 on C8 axial; hydrogen bond O10-H···O2 2.00 Å | 1.18 |
| 3 | C1-O2-C3-C4 -66°; C7-C8-C9-O10 -173°; C8-C9-O10-H26 77°; O2 on C3 axial; C9 on C8 equatorial | 1.25 |
| 4 | C1-O2-C3-C4 -73°; C7-C8-C9-O10 67°; C8-C9-O10-H26 -172°; O2 on C3 axial; C9 on C8 equatorial | 2.04 |
| 5 | C1-O2-C3-C4 -77°; C7-C8-C9-O10 66°; C8-C9-O10-H26 -74°; O2 on C3 axial; C9 on C8 equatorial | 2.20 |

## CO[C@@H]1CCCC[C@H]1CO

| conformer | shape | ΔE (kcal/mol) |
| --- | --- | --- |
| 1 | C1-O2-C3-C4 -73°; C7-C8-C9-O10 -164°; C8-C9-O10-H26 -45°; O2 on C3 equatorial; C9 on C8 equatorial; hydrogen bond O10-H···O2 1.95 Å | 0.00 |
| 2 | C1-O2-C3-C4 52°; C7-C8-C9-O10 -171°; C8-C9-O10-H26 -54°; O2 on C3 equatorial; C9 on C8 equatorial; hydrogen bond O10-H···O2 1.99 Å | 1.85 |
| 3 | C1-O2-C3-C4 -82°; C7-C8-C9-O10 62°; C8-C9-O10-H26 175°; O2 on C3 equatorial; C9 on C8 equatorial | 2.04 |
| 4 | C1-O2-C3-C4 -74°; C7-C8-C9-O10 -59°; C8-C9-O10-H26 -171°; O2 on C3 equatorial; C9 on C8 equatorial | 2.49 |
| 5 | C1-O2-C3-C4 -76°; C7-C8-C9-O10 -61°; C8-C9-O10-H26 67°; O2 on C3 equatorial; C9 on C8 equatorial | 2.79 |